A distorted molecule: calculated positions (nm) and forces (kJ/mol/nm, ±9); atoms in the order of the SMILES, hydrogens last

## C[C@@H](O)CC(=O)CS(C)(=O)=O

Energy above the relaxed shape: 563.4 kJ/mol

Positions:
C1 -0.3251 0.0705 0.0773
C2 -0.1796 0.0656 0.1118
O3 -0.1692 0.0639 0.2491
C4 -0.1070 -0.0362 0.0226
C5 0.0493 -0.0418 0.0501
O6 0.0928 0.0318 0.1319
C7 0.1349 -0.1392 -0.0271
S8 0.1965 -0.0585 -0.1818
C9 0.3151 0.0509 -0.1014
O10 0.2598 -0.1378 -0.2490
O11 0.0853 0.0144 -0.2257
H12 -0.3678 -0.0245 0.0994
H13 -0.3607 0.0895 -0.0317
H14 -0.3876 0.1559 0.1371
H15 -0.1330 0.1572 0.0730
H16 -0.0760 0.0714 0.2701
H17 -0.1430 -0.1292 0.0622
H18 -0.1051 -0.0318 -0.0749
H19 0.1999 -0.1800 0.0347
H20 0.0586 -0.2316 -0.0708
H21 0.3468 0.1192 -0.1841
H22 0.2524 0.1240 -0.0398
H23 0.3736 -0.0115 -0.0739

Forces:
C1 -2904 2299 -586
C2 551 2706 -3256
O3 310 -1074 659
C4 2163 -1596 6511
C5 -3032 -590 -846
O6 1714 1260 1635
C7 -5523 -539 -4355
S8 -12104 17067 18111
C9 -9269 8896 -5025
O10 13818 -18169 -15795
O11 -1616 973 -1204
H12 -597 -730 516
H13 1388 -222 1490
H14 1709 -2056 -1036
H15 -220 506 365
H16 187 10 59
H17 -156 -1166 -472
H18 -1223 645 -5030
H19 3383 -1751 2367
H20 2085 2443 1107
H21 373 -858 482
H22 1360 -1570 61
H23 7601 -6482 4243